# Bonds broken and formed, computed (isolated molecules, 298.15 K, bond dissociation enthalpies in kJ/mol, ±1.9 kJ/mol)

C#CC[SiH2]C#C + bromine, BrBr -> C#CC[SiH2]Br + bromoacetylene, C#CBr
Broken: Si-C in C#CC[SiH2]C#C 541.6, Br-Br in bromine, BrBr 192.5
Formed: Si-Br in C#CC[SiH2]Br 403.1, C-Br in bromoacetylene, C#CBr 398.6
ΔH = 734.1 - 801.7 = -67.6 kJ/mol